Computed conformers (isolated molecules, atoms numbered as in the SMILES, hydrogens last, ±0.1 kcal/mol)

C=C[C@H](O/C=C/c1ccc(OC)cc1)C1CCC1

| conformer | shape | relative energy (kcal/mol) |
| --- | --- | --- |
| 1 | C1-C2-C3-O4 -137°; C2-C3-O4-C5 77°; C3-O4-C5-C6 -3°; C5-C6-C7-C8 -23°; C9-C10-O11-C12 -179° | 0.00 |
| 2 | C1-C2-C3-O4 -125°; C2-C3-O4-C5 70°; C3-O4-C5-C6 179°; C5-C6-C7-C8 -17°; C9-C10-O11-C12 -179° | 0.65 |
| 3 | C1-C2-C3-O4 6°; C2-C3-O4-C5 79°; C3-O4-C5-C6 -176°; C5-C6-C7-C8 -19°; C9-C10-O11-C12 3° | 0.65 |
| 4 | C1-C2-C3-O4 -127°; C2-C3-O4-C5 68°; C3-O4-C5-C6 -176°; C5-C6-C7-C8 -16°; C9-C10-O11-C12 178° | 1.65 |
| 5 | C1-C2-C3-O4 -1°; C2-C3-O4-C5 144°; C3-O4-C5-C6 9°; C5-C6-C7-C8 -23°; C9-C10-O11-C12 180° | 1.83 |

C=C[C@H](O/C=C/c1ccc([N+](=O)[O-])cc1)C(=O)O

| conformer | shape | relative energy (kcal/mol) |
| --- | --- | --- |
| 1 | C1-C2-C3-O4 -132°; C2-C3-O4-C5 174°; C3-O4-C5-C6 -1°; C5-C6-C7-C8 -19°; C9-C10-N11-O12 0° | 0.00 |
| 2 | C1-C2-C3-O4 -132°; C2-C3-O4-C5 173°; C3-O4-C5-C6 -1°; C5-C6-C7-C8 21°; C9-C10-N11-O12 180° | 0.25 |
| 3 | C1-C2-C3-O4 -10°; C2-C3-O4-C5 -65°; C3-O4-C5-C6 174°; C5-C6-C7-C8 -21°; C9-C10-N11-O12 0° | 1.24 |
| 4 | C1-C2-C3-O4 -1°; C2-C3-O4-C5 82°; C3-O4-C5-C6 -171°; C5-C6-C7-C8 -165°; C9-C10-N11-O12 180° | 1.45 |
| 5 | C1-C2-C3-O4 -15°; C2-C3-O4-C5 -74°; C3-O4-C5-C6 6°; C5-C6-C7-C8 -160°; C9-C10-N11-O12 180° | 2.01 |

C=C[C@H](O/C=C\c1ccccc1)C(C)C

| conformer | shape | relative energy (kcal/mol) |
| --- | --- | --- |
| 1 | C1-C2-C3-O4 -120°; C2-C3-O4-C5 71°; C3-O4-C5-C6 176°; C5-C6-C7-C8 -176°; C2-C3-C13-C14 178° | 0.00 |
| 2 | C1-C2-C3-O4 -120°; C2-C3-O4-C5 73°; C3-O4-C5-C6 -177°; C5-C6-C7-C8 -179°; C2-C3-C13-C14 178° | 0.03 |
| 3 | C1-C2-C3-O4 10°; C2-C3-O4-C5 77°; C3-O4-C5-C6 -164°; C5-C6-C7-C8 -5°; C2-C3-C13-C14 -177° | 0.25 |
| 4 | C1-C2-C3-O4 -129°; C2-C3-O4-C5 68°; C3-O4-C5-C6 -177°; C5-C6-C7-C8 177°; C2-C3-C13-C14 -69° | 0.33 |
| 5 | C1-C2-C3-O4 -1°; C2-C3-O4-C5 162°; C3-O4-C5-C6 160°; C5-C6-C7-C8 -177°; C2-C3-C13-C14 -62° | 0.74 |

C=C[C@H](O/C=C/c1ccco1)C(=C)C

| conformer | shape | relative energy (kcal/mol) |
| --- | --- | --- |
| 1 | C1-C2-C3-O4 3°; C2-C3-O4-C5 167°; C3-O4-C5-C6 1°; C5-C6-C7-C8 -180°; C2-C3-C12-C13 -97° | 0.00 |
| 2 | C1-C2-C3-O4 4°; C2-C3-O4-C5 174°; C3-O4-C5-C6 -179°; C5-C6-C7-C8 -179°; C2-C3-C12-C13 -111° | 0.55 |
| 3 | C1-C2-C3-O4 -126°; C2-C3-O4-C5 167°; C3-O4-C5-C6 0°; C5-C6-C7-C8 -179°; C2-C3-C12-C13 -100° | 0.93 |
| 4 | C1-C2-C3-O4 5°; C2-C3-O4-C5 167°; C3-O4-C5-C6 1°; C5-C6-C7-C8 -15°; C2-C3-C12-C13 -98° | 1.50 |
| 5 | C1-C2-C3-O4 -120°; C2-C3-O4-C5 71°; C3-O4-C5-C6 -163°; C5-C6-C7-C8 -178°; C2-C3-C12-C13 -13° | 1.62 |